## Proton affinities, calculated (isolated molecules, 298.15 K, machine-learned potential, ±2 kJ/mol)

### CC=Cc1ccncc1

ion formed,atom,proton affinity (kJ/mol)
CC=Cc1cc[nH+]cc1,N,960.9

### COCCC(=O)C(O)CCl

ion formed,atom,proton affinity (kJ/mol)
COCCC(=[OH+])C(O)CCl,O,864.7
C[OH+]CCC(=O)C(O)CCl,O,861.3